Reaction energies (computed, gas phase, 298.15 K, ±3 kJ/mol)

reaction: type | ΔH (kJ/mol) | Gibbs energy of reaction (kJ/mol)
- CCC(=O)O + O=CCC=CCF ⇌ O=CC(C=CCF)CC(=O)O + C: reverse of the exchange of groups with methane | -18 | -6
- C=CC(C=O)CC(=O)O + CCF ⇌ O=CC(C=CCF)CC(=O)O + C: reverse of the exchange of groups with methane | -12 | -3
- COC(O)C(C=CCF)CC(=O)O ⇌ O=CC(C=CCF)CC(=O)O + CO: reverse of the addition of methanol to the carbonyl group | 53 | -2
- O=CC(CC(=O)O)C1CC=CCC1CF ⇌ O=CC(C=CCF)CC(=O)O + C=CC=C: reverse of the Diels-Alder reaction with 1,3-butadiene | 166 | 100
- C=CC#CCCl + Cl ⇌ C=CC#CC + ClCl: reverse of the chlorination of a saturated carbon | 100 | 98
- CC#CC(C)O ⇌ C=CC#CC + O: reverse of the addition of water to the C=C bond | 35 | -11
- CC#CCCCl ⇌ C=CC#CC + Cl: reverse of the addition of hydrogen chloride to the C=C bond | 54 | 11
- CC#CCCBr ⇌ C=CC#CC + Br: reverse of the addition of hydrogen bromide to the C=C bond | 62 | 19
- CCc1c(S)cncc1Cl + Cl ⇌ CCc1ccncc1S + ClCl: reverse of the chlorination of the aromatic ring | 117 | 114
- CCc1c(S)cncc1[N+](=O)[O-] + O ⇌ CCc1ccncc1S + O[N+](=O)[O-]: reverse of the nitration of the aromatic ring with nitric acid | 108 | 101
- CC + Cc1ccncc1S ⇌ CCc1ccncc1S + C: reverse of the exchange of groups with methane | -12 | -9
- CCc1cc([N+](=O)[O-])ncc1S + O ⇌ CCc1ccncc1S + O[N+](=O)[O-]: reverse of the nitration of the aromatic ring with nitric acid | 122 | 116
- C=CCN + NCCC(=O)O ⇌ C=CCNC(=O)CCN + O: reverse of the hydrolysis of the C(=O)-N bond | -27 | -21
- C=CCNC(C)=O + CCN ⇌ C=CCNC(=O)CCN + C: reverse of the exchange of groups with methane | -21 | -7
- NCCC(=O)NCCCBr ⇌ C=CCNC(=O)CCN + Br: reverse of the addition of hydrogen bromide to the C=C bond | 77 | 30
- C=CCNC(=O)C(Cl)CN + Cl ⇌ C=CCNC(=O)CCN + ClCl: reverse of the chlorination of a saturated carbon | 122 | 120
- C=CC1CC(Cl)C(Cl)C1 + Cl ⇌ C=CC1CCC(Cl)C1 + ClCl: reverse of the chlorination of a saturated carbon | 129 | 125
- C=CC1C=CCC1 + Cl ⇌ C=CC1CCC(Cl)C1: reverse of the loss of hydrogen chloride | -61 | -16
- ClC1CCC(C(Br)CBr)C1 ⇌ C=CC1CCC(Cl)C1 + BrBr: reverse of the addition of bromine to the C=C bond | 129 | 78
- OCCC1CCC(Cl)C1 ⇌ C=CC1CCC(Cl)C1 + O: reverse of the addition of water to the C=C bond | 34 | -13
- Nc1c([N+](=O)[O-])cncc1C(F)(F)F + O ⇌ Nc1ccncc1C(F)(F)F + O[N+](=O)[O-]: reverse of the nitration of the aromatic ring with nitric acid | 121 | 115
- Nc1ccnc(Cl)c1C(F)(F)F + Cl ⇌ Nc1ccncc1C(F)(F)F + ClCl: reverse of the chlorination of the aromatic ring | 106 | 103
- Nc1ccnc([N+](=O)[O-])c1C(F)(F)F + O ⇌ Nc1ccncc1C(F)(F)F + O[N+](=O)[O-]: reverse of the nitration of the aromatic ring with nitric acid | 91 | 85
- Nc1c(Cl)cncc1C(F)(F)F + Cl ⇌ Nc1ccncc1C(F)(F)F + ClCl: reverse of the chlorination of the aromatic ring | 122 | 120
- CCc1ncc(C(N)=O)nc1Cl + Cl ⇌ CCc1cnc(C(N)=O)cn1 + ClCl: reverse of the chlorination of the aromatic ring | 125 | 122
- CC(Cl)c1cnc(C(N)=O)cn1 + Cl ⇌ CCc1cnc(C(N)=O)cn1 + ClCl: reverse of the chlorination of a saturated carbon | 120 | 117
- CCc1cnc(C(=O)O)cn1 + N ⇌ CCc1cnc(C(N)=O)cn1 + O: reverse of the hydrolysis of the C(=O)-N bond | -17 | -19
- O=CN1CCCC(NNC(Cl)CO)C1 + Cl ⇌ O=CN1CCCC(NNCCO)C1 + ClCl: reverse of the chlorination of a saturated carbon | 135 | 133
- O=C(O)N1CCCC(NNCCO)C1 + O ⇌ O=CN1CCCC(NNCCO)C1 + OO: reverse of the oxidation of the C(=O)-H group with hydrogen peroxide | 353 | 347
- C=CNNC1CCCN(C=O)C1 + O ⇌ O=CN1CCCC(NNCCO)C1: reverse of the loss of water | -15 | 35
- CCNNC1CCCN(C=O)C1 + CO ⇌ O=CN1CCCC(NNCCO)C1 + C: reverse of the exchange of groups with methane | -28 | -13
- O=CCC(=O)C1CC(Cl)C1 + Cl ⇌ O=CCC(=O)C1CCC1 + ClCl: reverse of the chlorination of a saturated carbon | 131 | 127
- COC(O)(CC=O)C1CCC1 ⇌ O=CCC(=O)C1CCC1 + CO: reverse of the addition of methanol to the carbonyl group | 43 | -15
- CC(=O)C1CCC1 + CC=O ⇌ O=CCC(=O)C1CCC1 + C: reverse of the exchange of groups with methane | -2 | 8
- COC(O)CC(=O)C1CCC1 ⇌ O=CCC(=O)C1CCC1 + CO: reverse of the addition of methanol to the carbonyl group | 59 | 2
- CC=O + COC(C)O ⇌ COC(C)(O)C=O + C: reverse of the exchange of groups with methane | -16 | -6
- COC(O)C(C)(O)OC ⇌ COC(C)(O)C=O + CO: reverse of the addition of methanol to the carbonyl group | 45 | -9
- COC(O)(C=O)CCl + Cl ⇌ COC(C)(O)C=O + ClCl: reverse of the chlorination of a saturated carbon | 110 | 107
- COC(C)(O)CO ⇌ COC(C)(O)C=O + [H][H]: reverse of the hydrogenation of the C=O bond | 90 | 52